**Bond strengths of CCC1CCC(CN)C1 (computed, gas phase, 298.15 K, machine-learned potential, ±0.5 kcal/mol)**

{"bond": "C-C", "radicals_formed": "CCC1C[CH]CC1 + [CH2]N", "bond_dissociation_enthalpy_kcal_per_mol": 78.7}
{"bond": "C-C", "radicals_formed": "ethyl radical, [CH2]C + NCC1C[CH]CC1", "bond_dissociation_enthalpy_kcal_per_mol": 85.2}
{"bond": "C-N", "radicals_formed": "[CH2]C1CCC(CC)C1 + amino radical, [NH2]", "bond_dissociation_enthalpy_kcal_per_mol": 85.5}
{"bond": "C-C", "radicals_formed": "methyl radical, [CH3] + [CH2]C1CCC(CN)C1", "bond_dissociation_enthalpy_kcal_per_mol": 89.2}
{"bond": "C-H", "radicals_formed": "CCC1CCC([CH]N)C1 + hydrogen atom, [H]", "bond_dissociation_enthalpy_kcal_per_mol": 92.2}
{"bond": "C-H", "radicals_formed": "CC[C]1CCC(CN)C1 + hydrogen atom, [H]", "bond_dissociation_enthalpy_kcal_per_mol": 95.1}
{"bond": "C-H", "radicals_formed": "CCC1CC[C](CN)C1 + hydrogen atom, [H]", "bond_dissociation_enthalpy_kcal_per_mol": 95.3}
{"bond": "C-H", "radicals_formed": "CCC1C[CH]C(CN)C1 + hydrogen atom, [H]", "bond_dissociation_enthalpy_kcal_per_mol": 96.3}
{"bond": "C-H", "radicals_formed": "CCC1[CH]CC(CN)C1 + hydrogen atom, [H]", "bond_dissociation_enthalpy_kcal_per_mol": 96.5}
{"bond": "C-H", "radicals_formed": "CCC1[CH]C(CN)CC1 + hydrogen atom, [H]", "bond_dissociation_enthalpy_kcal_per_mol": 96.8}
{"bond": "C-H", "radicals_formed": "C[CH]C1CCC(CN)C1 + hydrogen atom, [H]", "bond_dissociation_enthalpy_kcal_per_mol": 98.9}
{"bond": "N-H", "radicals_formed": "CCC1CCC(C[NH])C1 + hydrogen atom, [H]", "bond_dissociation_enthalpy_kcal_per_mol": 99.5}
{"bond": "C-H", "radicals_formed": "[CH2]CC1CCC(CN)C1 + hydrogen atom, [H]", "bond_dissociation_enthalpy_kcal_per_mol": 101.6}